## Computed bond strengths (isolated molecules, 298.15 K, some bonds left out, from a machine-learned potential, ±2 kJ/mol)

### C=CC(OC(=O)CS(C)=O)SC

| bond | radicals formed | bond dissociation enthalpy (kJ/mol) |
| --- | --- | --- |
| C-C | [CH]=C (vinyl radical) + CS[CH]OC(=O)CS(C)=O | 411 |
| C-O | C=C[CH]SC + CS(=O)CC([O])=O | 314 |
| C-O | C=CC([O])SC + CS(=O)C[C]=O | 408 |
| C-C | C=CC(O[C]=O)SC + [CH2]S(C)=O | 391 |
| C-S | [CH2]C(=O)OC(C=C)SC + C[S]=O | 211 |
| C-S | C=CC(OC(=O)C[S]=O)SC + [CH3] (methyl radical) | 237 |
| C-S | C=C[CH]OC(=O)CS(C)=O + C[S] | 252 |
| C-S | C=CC([S])OC(=O)CS(C)=O + [CH3] (methyl radical) | 320 |
| C-H | [CH]=CC(OC(=O)CS(C)=O)SC + [H] (hydrogen atom) | 471 |
| C-H | C=[C]C(OC(=O)CS(C)=O)SC + [H] (hydrogen atom) | 462 |
| C-H | C=C[C](OC(=O)CS(C)=O)SC + [H] (hydrogen atom) | 357 |
| C-H | C=CC(OC(=O)[CH]S(C)=O)SC + [H] (hydrogen atom) | 408 |
| C-H | [CH2]S(=O)CC(=O)OC(C=C)SC + [H] (hydrogen atom) | 429 |
| C-H | [CH2]SC(C=C)OC(=O)CS(C)=O + [H] (hydrogen atom) | 404 |

### C=CC(OC(=O)CS)C(N)=O

| bond | radicals formed | bond dissociation enthalpy (kJ/mol) |
| --- | --- | --- |
| C-C | [CH]=C (vinyl radical) + NC(=O)[CH]OC(=O)CS | 395 |
| C-O | C=C[CH]C(N)=O + [O]C(=O)CS | 298 |
| C-O | C=CC([O])C(N)=O + O=[C]CS | 407 |
| C-C | C=CC(O[C]=O)C(N)=O + [CH2]S | 358 |
| C-S | [CH2]C(=O)OC(C=C)C(N)=O + [SH] (sulfanyl radical) | 293 |
| C-C | C=C[CH]OC(=O)CS + N[C]=O | 297 |
| C-N | C=CC([C]=O)OC(=O)CS + [NH2] (amino radical) | 422 |
| C-H | [CH]=CC(OC(=O)CS)C(N)=O + [H] (hydrogen atom) | 469 |
| C-H | C=[C]C(OC(=O)CS)C(N)=O + [H] (hydrogen atom) | 462 |
| C-H | C=C[C](OC(=O)CS)C(N)=O + [H] (hydrogen atom) | 347 |
| C-H | C=CC(OC(=O)[CH]S)C(N)=O + [H] (hydrogen atom) | 358 |
| S-H | C=CC(OC(=O)C[S])C(N)=O + [H] (hydrogen atom) | 364 |
| N-H | C=CC(OC(=O)CS)C([NH])=O + [H] (hydrogen atom) | 477 |

### C=CC(OC(=O)CSC)SC

| bond | radicals formed | bond dissociation enthalpy (kJ/mol) |
| --- | --- | --- |
| C-C | [CH]=C (vinyl radical) + CS[CH]OC(=O)CSC | 406 |
| C-O | C=C[CH]SC + CSCC([O])=O | 290 |
| C-O | C=CC([O])SC + CSC[C]=O | 401 |
| C-C | C=CC(O[C]=O)SC + [CH2]SC | 360 |
| C-S | [CH2]C(=O)OC(C=C)SC + C[S] | 291 |
| C-S | C=CC(OC(=O)C[S])SC + [CH3] (methyl radical) | 319 |
| C-S | C=C[CH]OC(=O)CSC + C[S] | 246 |
| C-S | C=CC([S])OC(=O)CSC + [CH3] (methyl radical) | 315 |
| C-H | [CH]=CC(OC(=O)CSC)SC + [H] (hydrogen atom) | 469 |
| C-H | C=[C]C(OC(=O)CSC)SC + [H] (hydrogen atom) | 462 |
| C-H | C=C[C](OC(=O)CSC)SC + [H] (hydrogen atom) | 353 |
| C-H | C=CC(OC(=O)[CH]SC)SC + [H] (hydrogen atom) | 368 |
| C-H | [CH2]SCC(=O)OC(C=C)SC + [H] (hydrogen atom) | 398 |
| C-H | [CH2]SC(C=C)OC(=O)CSC + [H] (hydrogen atom) | 401 |

### C=CC(OC(=O)CSC)c1ccc(C)cc1

| bond | radicals formed | bond dissociation enthalpy (kJ/mol) |
| --- | --- | --- |
| C-C | [CH]=C (vinyl radical) + CSCC(=O)O[CH]c1ccc(C)cc1 | 371 |
| C-O | C=C[CH]c1ccc(C)cc1 + CSCC([O])=O | 275 |
| C-O | C=CC([O])c1ccc(C)cc1 + CSC[C]=O | 423 |
| C-C | C=CC(O[C]=O)c1ccc(C)cc1 + [CH2]SC | 357 |
| C-S | [CH2]C(=O)OC(C=C)c1ccc(C)cc1 + C[S] | 290 |
| C-S | C=CC(OC(=O)C[S])c1ccc(C)cc1 + [CH3] (methyl radical) | 318 |
| C-C | C=C[CH]OC(=O)CSC + Cc1cc[c]cc1 | 369 |
| C-C | C=CC(OC(=O)CSC)c1cc[c]cc1 + [CH3] (methyl radical) | 433 |
| C-H | [CH]=CC(OC(=O)CSC)c1ccc(C)cc1 + [H] (hydrogen atom) | 467 |
| C-H | C=[C]C(OC(=O)CSC)c1ccc(C)cc1 + [H] (hydrogen atom) | 461 |
| C-H | C=C[C](OC(=O)CSC)c1ccc(C)cc1 + [H] (hydrogen atom) | 349 |
| C-H | C=CC(OC(=O)[CH]SC)c1ccc(C)cc1 + [H] (hydrogen atom) | 363 |
| C-H | [CH2]SCC(=O)OC(C=C)c1ccc(C)cc1 + [H] (hydrogen atom) | 397 |
| C-H | C=CC(OC(=O)CSC)c1[c]cc(C)cc1 + [H] (hydrogen atom) | 472 |
| C-H | C=CC(OC(=O)CSC)c1c[c]c(C)cc1 + [H] (hydrogen atom) | 470 |
| C-H | [CH2]c1ccc(C(C=C)OC(=O)CSC)cc1 + [H] (hydrogen atom) | 378 |

### C=CC(OC(=O)C[N+](=O)[O-])Oc1ccccc1

| bond | radicals formed | bond dissociation enthalpy (kJ/mol) |
| --- | --- | --- |
| C-C | [CH]=C (vinyl radical) + O=C(C[N+](=O)[O-])O[CH]Oc1ccccc1 | 426 |
| C-O | C=C[CH]Oc1ccccc1 + [O]C(=O)C[N+](=O)[O-] | 331 |
| C-O | C=CC([O])Oc1ccccc1 + O=[C]C[N+](=O)[O-] | 413 |
| C-C | C=CC(O[C]=O)Oc1ccccc1 + [CH2][N+](=O)[O-] | 368 |
| C-O | C=C[CH]OC(=O)C[N+](=O)[O-] + [O]c1ccccc1 (phenoxy radical) | 232 |
| C-O | C=CC([O])OC(=O)C[N+](=O)[O-] + [c]1ccccc1 (phenyl radical) | 425 |
| C-H | [CH]=CC(OC(=O)C[N+](=O)[O-])Oc1ccccc1 + [H] (hydrogen atom) | 469 |
| C-H | C=[C]C(OC(=O)C[N+](=O)[O-])Oc1ccccc1 + [H] (hydrogen atom) | 468 |
| C-H | C=C[C](OC(=O)C[N+](=O)[O-])Oc1ccccc1 + [H] (hydrogen atom) | 367 |
| C-H | C=CC(OC(=O)[CH][N+](=O)[O-])Oc1ccccc1 + [H] (hydrogen atom) | 415 |
| C-H | C=CC(OC(=O)C[N+](=O)[O-])Oc1[c]cccc1 + [H] (hydrogen atom) | 470 |
| C-H | C=CC(OC(=O)C[N+](=O)[O-])Oc1c[c]ccc1 + [H] (hydrogen atom) | 472 |
| C-H | C=CC(OC(=O)C[N+](=O)[O-])Oc1cc[c]cc1 + [H] (hydrogen atom) | 475 |
| C-N | [CH2]C(=O)OC(C=C)Oc1ccccc1 + O=[N+][O-] | 216 |

### C=CC(OC(=O)C[SiH3])OC(F)(F)F

| bond | radicals formed | bond dissociation enthalpy (kJ/mol) |
| --- | --- | --- |
| C-C | [CH]=C (vinyl radical) + O=C(C[SiH3])O[CH]OC(F)(F)F | 431 |
| C-O | C=C[CH]OC(F)(F)F + [O]C(=O)C[SiH3] | 316 |
| C-O | C=CC([O])OC(F)(F)F + O=[C]C[SiH3] | 408 |
| C-C | C=CC(O[C]=O)OC(F)(F)F + [CH2][SiH3] | 393 |
| C-Si | [CH2]C(=O)OC(C=C)OC(F)(F)F + [SiH3] | 352 |
| C-O | C=C[CH]OC(=O)C[SiH3] + [O]C(F)(F)F | 353 |
| C-O | C=CC([O])OC(=O)C[SiH3] + F[C](F)F | 426 |
| C-F | C=CC(O[C](F)F)OC(=O)C[SiH3] + [F] (fluorine atom) | 534 |
| C-H | [CH]=CC(OC(=O)C[SiH3])OC(F)(F)F + [H] (hydrogen atom) | 471 |
| C-H | C=[C]C(OC(=O)C[SiH3])OC(F)(F)F + [H] (hydrogen atom) | 467 |
| C-H | C=C[C](OC(=O)C[SiH3])OC(F)(F)F + [H] (hydrogen atom) | 375 |
| C-H | C=CC(OC(=O)[CH][SiH3])OC(F)(F)F + [H] (hydrogen atom) | 404 |
| Si-H | C=CC(OC(=O)C[SiH2])OC(F)(F)F + [H] (hydrogen atom) | 390 |

### C=CC(OC(=O)Cc1ccc(C#N)cc1)S(C)=O

| bond | radicals formed | bond dissociation enthalpy (kJ/mol) |
| --- | --- | --- |
| C-C | [CH]=C (vinyl radical) + CS(=O)[CH]OC(=O)Cc1ccc(C#N)cc1 | 426 |
| C-O | C=C[CH]S(C)=O + N#Cc1ccc(CC([O])=O)cc1 | 314 |
| C-C | C=CC(O[C]=O)S(C)=O + [CH2]c1ccc(C#N)cc1 | 342 |
| C-C | [CH2]C(=O)OC(C=C)S(C)=O + N#Cc1cc[c]cc1 | 421 |
| C-C | C=CC(OC(=O)Cc1cc[c]cc1)S(C)=O + [C]#N | 561 |
| C-S | C=C[CH]OC(=O)Cc1ccc(C#N)cc1 + C[S]=O | 159 |
| C-S | C=CC(OC(=O)Cc1ccc(C#N)cc1)[S]=O + [CH3] (methyl radical) | 238 |
| C-H | [CH]=CC(OC(=O)Cc1ccc(C#N)cc1)S(C)=O + [H] (hydrogen atom) | 470 |
| C-H | C=[C]C(OC(=O)Cc1ccc(C#N)cc1)S(C)=O + [H] (hydrogen atom) | 461 |
| C-H | C=C[C](OC(=O)Cc1ccc(C#N)cc1)S(C)=O + [H] (hydrogen atom) | 368 |
| C-H | C=CC(OC(=O)[CH]c1ccc(C#N)cc1)S(C)=O + [H] (hydrogen atom) | 365 |
| C-H | C=CC(OC(=O)Cc1[c]cc(C#N)cc1)S(C)=O + [H] (hydrogen atom) | 474 |
| C-H | C=CC(OC(=O)Cc1c[c]c(C#N)cc1)S(C)=O + [H] (hydrogen atom) | 479 |
| C-H | [CH2]S(=O)C(C=C)OC(=O)Cc1ccc(C#N)cc1 + [H] (hydrogen atom) | 427 |

### C=CC(OC(=O)Cc1ccc(C)cc1)C(=C)C

| bond | radicals formed | bond dissociation enthalpy (kJ/mol) |
| --- | --- | --- |
| C-C | [CH]=C (vinyl radical) + C=C(C)[CH]OC(=O)Cc1ccc(C)cc1 | 365 |
| C-O | C=C[CH]C(=C)C + Cc1ccc(CC([O])=O)cc1 | 280 |
| C-O | C=CC([O])C(=C)C + Cc1ccc(C[C]=O)cc1 | 426 |
| C-C | C=CC(O[C]=O)C(=C)C + [CH2]c1ccc(C)cc1 | 340 |
| C-C | [CH2]C(=O)OC(C=C)C(=C)C + Cc1cc[c]cc1 | 418 |
| C-C | C=CC(OC(=O)Cc1cc[c]cc1)C(=C)C + [CH3] (methyl radical) | 433 |
| C-C | C=C[CH]OC(=O)Cc1ccc(C)cc1 + C=[C]C | 349 |
| C-C | C=[C]C(C=C)OC(=O)Cc1ccc(C)cc1 + [CH3] (methyl radical) | 428 |
| C-H | [CH]=CC(OC(=O)Cc1ccc(C)cc1)C(=C)C + [H] (hydrogen atom) | 466 |
| C-H | C=[C]C(OC(=O)Cc1ccc(C)cc1)C(=C)C + [H] (hydrogen atom) | 458 |
| C-H | C=C[C](OC(=O)Cc1ccc(C)cc1)C(=C)C + [H] (hydrogen atom) | 330 |
| C-H | C=CC(OC(=O)[CH]c1ccc(C)cc1)C(=C)C + [H] (hydrogen atom) | 357 |
| C-H | C=CC(OC(=O)Cc1[c]cc(C)cc1)C(=C)C + [H] (hydrogen atom) | 472 |
| C-H | C=CC(OC(=O)Cc1c[c]c(C)cc1)C(=C)C + [H] (hydrogen atom) | 471 |
| C-H | [CH2]c1ccc(CC(=O)OC(C=C)C(=C)C)cc1 + [H] (hydrogen atom) | 374 |
| C-H | [CH]=C(C)C(C=C)OC(=O)Cc1ccc(C)cc1 + [H] (hydrogen atom) | 470 |
| C-H | [CH2]C(=C)C(C=C)OC(=O)Cc1ccc(C)cc1 + [H] (hydrogen atom) | 373 |